# Interaction energies (calculated, gas phase, molecules kept rigid in the shapes that they have in contact, zero with the same shapes far apart, from a machine-learned potential, ±0.4 kJ/mol)

## CC(=S)OCBr and acetic acid (CC(=O)O), S···H

distance (Å): energy (kJ/mol)
- 2.01: -12
- 2.21: -25
- 2.41: -28
- 2.61: -27
- 2.81: -24
- 3.11: -18
- 3.41: -14
- 3.91: -8
- 4.41: -5
- 5.41: -2
- 6.41: -1
- 8.41: 0

## NCC=O and benzonitrile (N#Cc1ccccc1), C···N

- 2.83: -15
- 3.03: -25
- 3.23: -28
- 3.43: -27
- 3.63: -24
- 3.93: -19
- 4.23: -15
- 4.73: -10
- 5.23: -7
- 6.23: -3
- 7.23: -2
- 9.23: -1

## CCCF and hydrogen chloride (Cl), F···Cl

- 2.79: -5
- 2.99: -17
- 3.19: -19
- 3.39: -18
- 3.59: -15
- 3.89: -11
- 4.19: -8
- 4.69: -5
- 5.19: -3
- 6.19: -1
- 7.19: -1
- 9.19: 0

## O=[N+]([O-])[C@@H]1CS1 and methane (C), N···C

- 2.98: -2
- 3.18: -7
- 3.38: -8
- 3.58: -7
- 3.78: -6
- 4.08: -4
- 4.38: -3
- 4.88: -2
- 5.38: -1
- 6.38: 0
- 7.38: 0
- 9.38: 0

## CC(=C=O)CN and fluoromethane (CF), N···C

- 2.93: -6
- 3.13: -15
- 3.33: -17
- 3.53: -16
- 3.73: -14
- 4.03: -10
- 4.33: -8
- 4.83: -5
- 5.33: -3
- 6.33: -2
- 7.33: -1
- 9.33: 0

## C/C=N/C and methylamine (CN), N···N

- 2.70: -7
- 2.90: -16
- 3.10: -18
- 3.30: -17
- 3.50: -15
- 3.80: -11
- 4.10: -8
- 4.60: -5
- 5.10: -3
- 6.10: -1
- 7.10: -1
- 9.10: 0